Geometry, computed (gas phase, Å, at the energy minimum)

**COc1csnn1, C3H4N2OS**

Rotational constants (GHz): 7.021, 1.589, 1.306

11
COc1csnn1
H 1.4164 -1.0670 1.2904
N -1.0457 -0.3676 0.6373
C -0.2818 0.0635 -0.3994
H -0.5889 0.6282 -2.5099
O 1.0364 0.2511 -0.2718
C -0.9747 0.2863 -1.5669
H 1.1132 0.6110 1.7744
C 1.5755 -0.0249 1.0229
N -2.3004 -0.4921 0.3354
S -2.5848 -0.0782 -1.2542
H 2.6349 0.1897 0.9419

**O=C[C@H]1C[C@H](C(F)F)C[C@H](CO)N(C(F)F)C1, C10H15F4NO2**

Rotational constants (GHz): 0.549, 0.321, 0.268

32
O=C[C@H]1C[C@H](C(F)F)C[C@H](CO)N(C(F)F)C1
F 1.2759 2.2919 1.9978
O -2.1050 0.4359 2.8865
H 1.0490 -1.8360 1.5206
F 3.2466 -1.6622 -1.6657
H -0.7042 2.1105 -1.1015
H 2.1057 -0.0537 0.0299
C -1.5413 -0.4414 1.9430
H -1.4730 -1.4141 2.4308
O -1.7813 1.3246 -3.1832
C -0.7159 0.0097 -1.4705
H -1.2254 -0.5712 -3.5456
H 1.3017 0.4926 -2.0406
C 0.1829 2.3678 1.2067
H 0.8211 -1.1521 -2.3913
C -1.2928 0.2765 -2.8400
C 0.7615 -0.3646 -1.6374
H -0.2524 -1.9321 0.3698
C -0.9522 1.2010 -0.5535
H 2.9774 -2.3339 0.1852
H -2.1982 -0.5650 1.0726
C -0.1440 -0.0519 1.4721
N -0.1019 1.1429 0.6239
C 0.5105 -1.2594 0.7660
F 1.6754 -3.0771 -1.1185
H 0.3225 3.1406 0.4558
C 1.4657 -0.8514 -0.3497
F -0.8220 2.8421 2.0549
H -1.2519 -0.8701 -1.1012
H -1.9521 1.3419 2.6039
H 0.4470 0.1923 2.3535
H -2.0162 1.2691 -0.3051
C 2.3867 -2.0032 -0.6687

**O=C[C@H]1C[C@H](C(F)F)C[C@@H](CO)N(C(F)F)C1, C10H15F4NO2**

Rotational constants (GHz): 0.551, 0.340, 0.297

32
O=C[C@H]1C[C@H](C(F)F)C[C@@H](CO)N(C(F)F)C1
C 2.1709 -1.0939 -0.7328
H 3.2522 0.4486 -0.3733
C -1.6857 0.3113 0.2060
C -1.0877 -0.9713 -0.3824
H 1.6157 -0.8443 -1.6429
H -2.6502 -2.2767 0.4223
H 1.9346 -1.1501 1.3604
H 2.3686 -2.1643 -0.7575
C -1.5072 2.1037 -1.4908
F 1.6518 2.4436 2.0312
N 1.2741 0.6687 0.6951
H 0.8183 1.0418 -1.2809
C 1.3485 -0.7815 0.5150
H -1.1891 2.3504 0.5654
H -2.5975 2.2874 -1.4784
H 1.9810 0.5581 2.6211
H -0.3697 -1.5724 1.5376
H -2.7241 0.4155 -0.1158
C 0.0167 -1.5386 0.5159
C -2.1787 -2.0088 -0.5250
H 0.2324 -2.5674 0.2223
O 3.4179 -0.4397 -0.7060
F -1.6855 -3.1471 -1.0814
H -0.7187 -0.7959 -1.3975
F -3.1518 -1.5593 -1.3624
C -0.9372 1.5945 -0.1850
F 0.0663 1.1020 2.6400
O -0.8663 2.2898 -2.4955
H -1.6994 0.2240 1.2910
C 1.2995 1.1375 2.0036
C 0.5822 1.4687 -0.3090
H 1.0181 2.4656 -0.3099

**O=C[C@H]1C[C@@H](C(F)F)C[C@H](CO)N(C(F)F)C1, C10H15F4NO2**

Rotational constants (GHz): 0.523, 0.338, 0.249

32
O=C[C@H]1C[C@@H](C(F)F)C[C@H](CO)N(C(F)F)C1
H -0.1860 -1.9434 -1.4999
H -1.2318 -3.5952 0.8609
H 1.6519 1.2585 -1.2922
H -0.4967 -1.2467 1.4515
C 0.9638 1.5802 1.3879
H -1.8398 -0.2464 -1.0714
H 3.2203 -0.4184 -1.5724
C 1.3120 -0.7238 -0.5645
C -1.7841 -2.6693 0.6167
O -2.9836 -2.6874 0.4954
N -1.2260 1.0252 0.5276
C 2.4021 -1.1363 -1.5265
F -2.3993 2.5285 -0.7926
H -2.7466 -0.3629 0.4209
H 0.9567 0.6202 1.9134
H -3.1552 1.6823 0.8438
H 0.1379 0.5752 -1.8334
C 0.1191 1.4812 0.1249
C 0.7994 0.6593 -0.9704
F 2.9237 -2.3430 -1.1732
H 0.6810 -2.7402 -0.1965
C 0.2289 -1.7940 -0.4997
O 2.2836 1.9455 1.0088
H 0.0228 2.4894 -0.2801
H 1.8080 -0.6494 0.4066
H 0.5147 2.3251 2.0452
F 1.9027 -1.2802 -2.7859
H 2.7640 2.2102 1.7939
F -1.7973 3.1059 1.2070
C -2.1939 2.0340 0.4793
C -0.9121 -1.4425 0.4549
C -1.7404 -0.2417 0.0198

**CNc1ccco1, C5H7NO**

Rotational constants (GHz): 7.495, 2.048, 1.630

14
CNc1ccco1
C -0.1888 -0.5483 2.1546
H 0.8588 1.6444 -2.8428
H -0.9971 -1.4495 -0.4459
C 0.4538 0.9820 -2.1026
O 0.6962 1.3306 -0.7955
H -0.5876 -0.6643 -3.0471
C -0.2589 -0.1630 -2.1544
H -0.0422 -0.2892 3.1987
H 0.3699 -1.4618 1.9282
H -1.2478 -0.7476 2.0008
H 1.0870 0.9928 1.5976
C 0.1241 0.3739 -0.0287
C -0.4756 -0.5773 -0.7943
N 0.2081 0.5775 1.3315